**Bond dissociation enthalpies (computed, isolated molecules, 298.15 K, ±0.5 kcal/mol)**

**C#CCC(C)OS(=O)(=O)O**

| bond | radicals formed | bond dissociation enthalpy (kcal/mol) |
| --- | --- | --- |
| C-H | [C]#CCC(C)OS(=O)(=O)O + hydrogen atom ([H]) | 133.3 |
| C-C | [C]#C + [CH2]C(C)OS(=O)(=O)O | 126.5 |
| O-H | C#CCC(C)OS([O])(=O)=O + hydrogen atom ([H]) | 109.7 |
| C-H | C#CCC([CH2])OS(=O)(=O)O + hydrogen atom ([H]) | 103.5 |
| C-H | C#CC[C](C)OS(=O)(=O)O + hydrogen atom ([H]) | 100.5 |
| C-C | C#CC[CH]OS(=O)(=O)O + methyl radical ([CH3]) | 93.7 |
| O-S | C#CCC(C)O[S](=O)=O + hydroxyl radical ([OH]) | 93.5 |
| C-O | C#CC[CH]C + [O]S(=O)(=O)O | 93.2 |
| C-H | C#C[CH]C(C)OS(=O)(=O)O + hydrogen atom ([H]) | 90.6 |
| O-S | C#CCC(C)[O] + O=[S](=O)O | 86.3 |
| C-C | C#C[CH2] + C[CH]OS(=O)(=O)O | 80.3 |

**C#CCC(C)P(=O)(OC)OC**

| bond | radicals formed | bond dissociation enthalpy (kcal/mol) |
| --- | --- | --- |
| C-H | [C]#CCC(C)P(=O)(OC)OC + hydrogen atom ([H]) | 133.3 |
| C-C | [C]#C + [CH2]C(C)P(=O)(OC)OC | 124.5 |
| O-P | C#CCC(C)[P](=O)OC + methoxy radical (C[O]) | 109.6 |
| C-H | C#CCC([CH2])P(=O)(OC)OC + hydrogen atom ([H]) | 101.6 |
| C-H | C#CCC(C)P(=O)(O[CH2])OC + hydrogen atom ([H]) | 99.7 |
| C-H | C#CC[C](C)P(=O)(OC)OC + hydrogen atom ([H]) | 95.8 |
| C-P | C#CC[CH]C + CO[P](=O)OC | 90.2 |
| C-O | C#CCC(C)P([O])(=O)OC + methyl radical ([CH3]) | 90.1 |
| C-C | C#CC[CH]P(=O)(OC)OC + methyl radical ([CH3]) | 89.0 |
| C-H | C#C[CH]C(C)P(=O)(OC)OC + hydrogen atom ([H]) | 88.3 |
| C-C | C#C[CH2] + C[CH]P(=O)(OC)OC | 76.0 |

**C#CCC(C)S(C)(=O)=O**

| bond | radicals formed | bond dissociation enthalpy (kcal/mol) |
| --- | --- | --- |
| C-H | [C]#CCC(C)S(C)(=O)=O + hydrogen atom ([H]) | 133.5 |
| C-C | [C]#C + [CH2]C(C)S(C)(=O)=O | 123.8 |
| C-H | C#CCC(C)S([CH2])(=O)=O + hydrogen atom ([H]) | 104.4 |
| C-H | C#CCC([CH2])S(C)(=O)=O + hydrogen atom ([H]) | 100.9 |
| C-H | C#CC[C](C)S(C)(=O)=O + hydrogen atom ([H]) | 97.7 |
| C-C | C#CC[CH]S(C)(=O)=O + methyl radical ([CH3]) | 92.0 |
| C-H | C#C[CH]C(C)S(C)(=O)=O + hydrogen atom ([H]) | 88.0 |
| C-C | C#C[CH2] + C[CH]S(C)(=O)=O | 78.5 |
| C-S | C#CC[CH]C + C[S](=O)=O | 71.6 |
| C-S | C#CCC(C)[S](=O)=O + methyl radical ([CH3]) | 71.4 |

**C#CCC(C)SC**

| bond | radicals formed | bond dissociation enthalpy (kcal/mol) |
| --- | --- | --- |
| C-H | [C]#CCC(C)SC + hydrogen atom ([H]) | 133.2 |
| C-C | [C]#C + [CH2]C(C)SC | 124.3 |
| C-H | C#CCC([CH2])SC + hydrogen atom ([H]) | 101.5 |
| C-H | C#CCC(C)S[CH2] + hydrogen atom ([H]) | 94.0 |
| C-H | C#CC[C](C)SC + hydrogen atom ([H]) | 93.2 |
| C-H | C#C[CH]C(C)SC + hydrogen atom ([H]) | 88.3 |
| C-C | C#CC[CH]SC + methyl radical ([CH3]) | 84.1 |
| C-S | C#CCC(C)[S] + methyl radical ([CH3]) | 74.1 |
| C-S | C#CC[CH]C + C[S] | 72.7 |
| C-C | C#C[CH2] + C[CH]SC | 71.6 |

**C#CCC(C)[N+](=O)[O-]**

| bond | radicals formed | bond dissociation enthalpy (kcal/mol) |
| --- | --- | --- |
| C-H | [C]#CCC(C)[N+](=O)[O-] + hydrogen atom ([H]) | 133.7 |
| C-C | [C]#C + [CH2]C(C)[N+](=O)[O-] | 125.4 |
| C-H | C#CCC([CH2])[N+](=O)[O-] + hydrogen atom ([H]) | 103.4 |
| C-H | C#CC[C](C)[N+](=O)[O-] + hydrogen atom ([H]) | 94.3 |
| C-H | C#C[CH]C(C)[N+](=O)[O-] + hydrogen atom ([H]) | 90.3 |
| C-C | C#CC[CH][N+](=O)[O-] + methyl radical ([CH3]) | 89.1 |
| C-C | C#C[CH2] + C[CH][N+](=O)[O-] | 74.8 |
| C-N | C#CC[CH]C + O=[N+][O-] | 62.2 |

**C=CC(C)CBr**

| bond | radicals formed | bond dissociation enthalpy (kcal/mol) |
| --- | --- | --- |
| C-H | [CH]=CC(C)CBr + hydrogen atom ([H]) | 111.2 |
| C-H | C=[C]C(C)CBr + hydrogen atom ([H]) | 108.2 |
| C-H | [CH2]C(C=C)CBr + hydrogen atom ([H]) | 102.2 |
| C-H | C=CC(C)[CH]Br + hydrogen atom ([H]) | 99.3 |
| C-C | vinyl radical ([CH]=C) + C[CH]CBr | 95.6 |
| C-H | C=C[C](C)CBr + hydrogen atom ([H]) | 82.0 |
| C-C | C=C[CH]C + [CH2]Br | 74.1 |
| C-C | C=C[CH]CBr + methyl radical ([CH3]) | 73.8 |
| C-Br | [CH2]C(C)C=C + bromine atom ([Br]) | 71.6 |